Computed positions (Å), a relaxed molecule. Atoms in the order of the SMILES, hydrogens last

{"atoms": ["C", "C", "C", "C", "C", "O", "C", "C", "O", "C", "C", "C", "C", "F", "C", "C", "H", "H", "H", "H", "H", "H", "H", "H", "H", "H", "H", "H", "H"],
 "positions": [[-1.847, -2.854, 1.543], [-2.217, -1.597, 1.794], [-1.991, -0.935, 3.12], [-2.881, -0.746, 0.743], [-2.019, 0.441, 0.366], [-2.422, 1.594, 0.583], [-0.736, 0.172, -0.232], [0.096, 1.199, -0.58], [-0.25, 2.464, -0.391], [1.423, 1.022, -1.193], [2.062, -0.22, -1.209], [3.309, -0.369, -1.796], [3.907, 0.741, -2.367], [5.113, 0.604, -2.935], [3.307, 1.987, -2.366], [2.06, 2.122, -1.772], [-1.367, -3.458, 2.301], [-2.026, -3.312, 0.579], [-1.493, -1.606, 3.815], [-1.384, -0.036, 3.007], [-2.941, -0.621, 3.555], [-3.829, -0.35, 1.107], [-3.066, -1.341, -0.152], [-0.449, -0.85, -0.406], [-1.161, 2.438, 0.014], [1.598, -1.077, -0.743], [3.821, -1.319, -1.81], [3.812, 2.826, -2.822], [1.569, 3.083, -1.754]]}

SMILES: C=C(C)CC(=O)/C=C(\O)c1ccc(F)cc1